Proton affinities (computed, isolated molecules, 298.15 K, machine-learned potential, ±2 kJ/mol):

**CC(=O)C#CCC(C)(C)C**

ion formed: atom | proton affinity (kJ/mol)
CC(=[OH+])C#CCC(C)(C)C: O | 849

**O=Cc1cc(Br)[nH]n1**

O=Cc1cc(Br)[nH][nH+]1: N | 853
[OH+]=Cc1cc(Br)[nH]n1: O | 827

**CCNC(=O)NCC(=O)OC**

CCNC(=[OH+])NCC(=O)OC: O | 940